Reaction enthalpies from bond strengths (calculated, isolated molecules, 298.15 K, bond dissociation enthalpies in kcal/mol, from a machine-learned potential, ±0.6 kcal/mol):

CSc1cccc(C=CCC=O)c1 + CCl -> CC=CCC=O + CSc1cccc(Cl)c1: ΔH 1.9 kcal/mol
  broken: C-C in CSc1cccc(C=CCC=O)c1 116.8, C-Cl in CCl 83.6
  formed: C-C in CC=CCC=O 101.7, C-Cl in CSc1cccc(Cl)c1 96.8

CSc1cccc(C=CCCc2ccccc2)c1 + C -> CCc1ccccc1 + CC=Cc1cccc(SC)c1: ΔH 3.8 kcal/mol
  broken: C-C in CSc1cccc(C=CCCc2ccccc2)c1 59.3, C-H in C 104.7
  formed: C-C in CCc1ccccc1 77.5, C-H in CC=Cc1cccc(SC)c1 82.7